Bond dissociation enthalpy by substituent, computed (isolated molecules, 298.15 K, from a machine-learned potential, ±0.6 kcal/mol)

substituent: molecule, product, bond dissociation enthalpy (kcal/mol)
H: 3-aminomethylpyridine (NCc1cccnc1), NCc1c[c]cnc1 + [H], 112.8
aminomethyl: NCc1cccnc1CN, NCc1c[c]cnc1CN + [H], 113.1
tert-butyl: CC(C)(C)c1ncccc1CN, CC(C)(C)c1nc[c]cc1CN + [H], 113.1
acetyl: CC(=O)c1ncccc1CN, CC(=O)c1nc[c]cc1CN + [H], 113.2
formyl: NCc1cccnc1C=O, NCc1c[c]cnc1C=O + [H], 113.2
vinyl: C=Cc1ncccc1CN, C=Cc1nc[c]cc1CN + [H], 113.4
methylthio: CSc1ncccc1CN, CSc1nc[c]cc1CN + [H], 113.8
nitro: NCc1cccnc1[N+](=O)[O-], NCc1c[c]cnc1[N+](=O)[O-] + [H], 114.1

methylthio: CSCOc1cccc(C=O)c1, CSCOc1cc[c]c(C=O)c1 + [H], 113.8
aminomethyl: NCCOc1cccc(C=O)c1, NCCOc1cc[c]c(C=O)c1 + [H], 114.3
mercapto: O=Cc1cccc(OCS)c1, O=Cc1[c]ccc(OCS)c1 + [H], 114.4
acetoxy: CC(=O)OCOc1cccc(C=O)c1, CC(=O)OCOc1cc[c]c(C=O)c1 + [H], 114.4
methylsulfonyl: CS(=O)(=O)COc1cccc(C=O)c1, CS(=O)(=O)COc1cc[c]c(C=O)c1 + [H], 114.4
methoxycarbonyl: COC(=O)COc1cccc(C=O)c1, COC(=O)COc1cc[c]c(C=O)c1 + [H], 114.4
acetyl: CC(=O)COc1cccc(C=O)c1, CC(=O)COc1cc[c]c(C=O)c1 + [H], 114.5
carbamoyl: NC(=O)COc1cccc(C=O)c1, NC(=O)COc1cc[c]c(C=O)c1 + [H], 114.5

dimethylamino: CC(=O)OC(NC(=O)c1ccccc1)N(C)C, CC(=O)OC(NC(=O)c1cc[c]cc1)N(C)C + [H], 112.9
vinyl: C=CC(NC(=O)c1ccccc1)OC(C)=O, C=CC(NC(=O)c1cc[c]cc1)OC(C)=O + [H], 112.9
hydroxymethyl: CC(=O)OC(CO)NC(=O)c1ccccc1, CC(=O)OC(CO)NC(=O)c1cc[c]cc1 + [H], 112.9
tert-butyl: CC(=O)OC(NC(=O)c1ccccc1)C(C)(C)C, CC(=O)OC(NC(=O)c1cc[c]cc1)C(C)(C)C + [H], 112.9
acetyl: CC(=O)OC(NC(=O)c1ccccc1)C(C)=O, CC(=O)OC(NC(=O)c1cc[c]cc1)C(C)=O + [H], 112.9
acetoxy: CC(=O)OC(NC(=O)c1ccccc1)OC(C)=O, CC(=O)OC(NC(=O)c1cc[c]cc1)OC(C)=O + [H], 112.9
methoxy: COC(NC(=O)c1ccccc1)OC(C)=O, COC(NC(=O)c1cc[c]cc1)OC(C)=O + [H], 113.0
cyano: CC(=O)OC(C#N)NC(=O)c1ccccc1, CC(=O)OC(C#N)NC(=O)c1cc[c]cc1 + [H], 113.0